Computed electron affinities of radicals (gas phase, 298.15 K, from a machine-learned potential, ±0.03 eV):

| radical | anion | electron affinity (eV) |
| --- | --- | --- |
| [CH2]S(=O)(=O)c1cccc(C(=O)OCCN)c1 | [CH2-]S(=O)(=O)c1cccc(C(=O)OCCN)c1 | 2.580 |
| CS(=O)(=O)c1cccc(C(=O)OCC[NH])c1 | CS(=O)(=O)c1cccc(C(=O)OCC[NH-])c1 | 1.296 |
| [CH2]S(=O)(=O)c1cccc(C(=O)OCS)c1 | [CH2-]S(=O)(=O)c1cccc(C(=O)OCS)c1 | 2.599 |
| CS(=O)(=O)c1cccc(C(=O)OC[S])c1 | CS(=O)(=O)c1cccc(C(=O)OC[S-])c1 | 2.728 |